Bond strengths of OCCC#Cc1nnnc(O)c1NO, computed (gas phase, 298.15 K, some bonds left out, ±0.6 kcal/mol)

| bond | radicals formed | bond dissociation enthalpy (kcal/mol) |
| --- | --- | --- |
| C-C | [C]#CCCO + ONc1[c]nnnc1O | 137.0 |
| C-C | [CH2]CO + [C]#Cc1nnnc(O)c1NO | 122.4 |
| C-O | OCCC#Cc1nnn[c]c1NO + hydroxyl radical ([OH]) | 114.3 |
| O-H | [O]CCC#Cc1nnnc(O)c1NO + hydrogen atom ([H]) | 106.6 |
| C-O | hydroxyl radical ([OH]) + [CH2]CC#Cc1nnnc(O)c1NO | 98.5 |
| C-H | O[CH]CC#Cc1nnnc(O)c1NO + hydrogen atom ([H]) | 97.1 |
| C-N | OCCC#Cc1[c]c(O)nnn1 + [NH]O | 88.0 |
| C-H | OC[CH]C#Cc1nnnc(O)c1NO + hydrogen atom ([H]) | 87.1 |
| N-H | OCCC#Cc1nnnc(O)c1[N]O + hydrogen atom ([H]) | 81.1 |
| C-C | [CH2]O + [CH2]C#Cc1nnnc(O)c1NO | 77.1 |
| O-H | [O]Nc1c(O)nnnc1C#CCCO + hydrogen atom ([H]) | 72.7 |
| N-O | [NH]c1c(O)nnnc1C#CCCO + hydroxyl radical ([OH]) | 51.6 |